# Calculated enthalpies of homolysis (isolated molecules, 298.15 K, some bonds left out, ±2 kJ/mol)

## CS(=O)(=O)CC(=O)CCO

| bond | radicals formed | enthalpy of homolysis (kJ/mol) |
| --- | --- | --- |
| O-H | CS(=O)(=O)CC(=O)CC[O] + [H] | 449.7 |
| C-H | [CH2]S(=O)(=O)CC(=O)CCO + [H] | 437.7 |
| C-H | CS(=O)(=O)[CH]C(=O)CCO + [H] | 416.0 |
| C-O | [CH2]CC(=O)CS(C)(=O)=O + [OH] | 400.3 |
| C-H | CS(=O)(=O)CC(=O)C[CH]O + [H] | 397.9 |
| C-H | CS(=O)(=O)CC(=O)[CH]CO + [H] | 389.6 |
| C-C | CS(=O)(=O)C[C]=O + [CH2]CO | 374.5 |
| C-C | [CH2]S(C)(=O)=O + O=[C]CCO | 362.6 |
| C-C | [CH2]C(=O)CS(C)(=O)=O + [CH2]O | 346.5 |
| C-S | [CH3] + O=C(CCO)C[S](=O)=O | 310.6 |
| C-S | C[S](=O)=O + [CH2]C(=O)CCO | 271.8 |

## CS(=O)(=O)CC(=O)CCc1ccccc1

| bond | radicals formed | enthalpy of homolysis (kJ/mol) |
| --- | --- | --- |
| C-H | CS(=O)(=O)CC(=O)CCc1[c]cccc1 + [H] | 473.9 |
| C-H | CS(=O)(=O)CC(=O)CCc1cc[c]cc1 + [H] | 472.4 |
| C-H | CS(=O)(=O)CC(=O)CCc1c[c]ccc1 + [H] | 471.2 |
| C-H | [CH2]S(=O)(=O)CC(=O)CCc1ccccc1 + [H] | 440.3 |
| C-C | [CH2]CC(=O)CS(C)(=O)=O + [c]1ccccc1 | 437.0 |
| C-H | CS(=O)(=O)[CH]C(=O)CCc1ccccc1 + [H] | 416.7 |
| C-H | CS(=O)(=O)CC(=O)[CH]Cc1ccccc1 + [H] | 386.0 |
| C-H | CS(=O)(=O)CC(=O)C[CH]c1ccccc1 + [H] | 380.7 |
| C-C | CS(=O)(=O)C[C]=O + [CH2]Cc1ccccc1 | 376.5 |
| C-C | [CH2]S(C)(=O)=O + O=[C]CCc1ccccc1 | 366.9 |
| C-S | [CH3] + O=C(CCc1ccccc1)C[S](=O)=O | 314.9 |
| C-C | [CH2]C(=O)CS(C)(=O)=O + [CH2]c1ccccc1 | 309.3 |
| C-S | C[S](=O)=O + [CH2]C(=O)CCc1ccccc1 | 281.2 |

## CS(=O)(=O)CC(=O)COO

| bond | radicals formed | enthalpy of homolysis (kJ/mol) |
| --- | --- | --- |
| C-H | [CH2]S(=O)(=O)CC(=O)COO + [H] | 441.2 |
| C-H | CS(=O)(=O)[CH]C(=O)COO + [H] | 423.8 |
| O-H | CS(=O)(=O)CC(=O)CO[O] + [H] | 377.2 |
| C-C | [CH2]S(C)(=O)=O + O=[C]COO | 365.6 |
| C-H | CS(=O)(=O)CC(=O)[CH]OO + [H] | 361.8 |
| C-S | [CH3] + O=C(COO)C[S](=O)=O | 316.0 |
| C-S | C[S](=O)=O + [CH2]C(=O)COO | 275.2 |
| C-O | [CH2]C(=O)CS(C)(=O)=O + [O]O | 269.6 |
| O-O | CS(=O)(=O)CC(=O)C[O] + [OH] | 193.2 |

## CS(=O)(=O)CC(=O)CO[N+](=O)[O-]

| bond | radicals formed | enthalpy of homolysis (kJ/mol) |
| --- | --- | --- |
| C-H | [CH2]S(=O)(=O)CC(=O)CO[N+](=O)[O-] + [H] | 438.9 |
| C-H | CS(=O)(=O)[CH]C(=O)CO[N+](=O)[O-] + [H] | 418.4 |
| C-C | [CH2]S(C)(=O)=O + O=[C]CO[N+](=O)[O-] | 363.3 |
| C-C | CS(=O)(=O)C[C]=O + [CH2]O[N+](=O)[O-] | 352.8 |
| C-S | [CH3] + O=C(CO[N+](=O)[O-])C[S](=O)=O | 314.1 |
| C-O | [CH2]C(=O)CS(C)(=O)=O + [O][N+](=O)[O-] | 308.4 |
| C-S | C[S](=O)=O + [CH2]C(=O)CO[N+](=O)[O-] | 270.0 |
| N-O | CS(=O)(=O)CC(=O)C[O] + O=[N+][O-] | 166.5 |

## CS(=O)(=O)CC(=O)CS(C)(=O)=O

| bond | radicals formed | enthalpy of homolysis (kJ/mol) |
| --- | --- | --- |
| C-H | [CH2]S(=O)(=O)CC(=O)CS(C)(=O)=O + [H] | 438.4 |
| C-H | CS(=O)(=O)[CH]C(=O)CS(C)(=O)=O + [H] | 409.2 |
| C-C | [CH2]S(C)(=O)=O + CS(=O)(=O)C[C]=O | 369.7 |
| C-S | [CH3] + CS(=O)(=O)CC(=O)C[S](=O)=O | 310.1 |
| C-S | C[S](=O)=O + [CH2]C(=O)CS(C)(=O)=O | 268.6 |

## CS(=O)(=O)CC(=O)Cc1ccccc1

| bond | radicals formed | enthalpy of homolysis (kJ/mol) |
| --- | --- | --- |
| C-H | CS(=O)(=O)CC(=O)Cc1cc[c]cc1 + [H] | 473.3 |
| C-H | CS(=O)(=O)CC(=O)Cc1[c]cccc1 + [H] | 472.4 |
| C-H | CS(=O)(=O)CC(=O)Cc1c[c]ccc1 + [H] | 472.1 |
| C-H | [CH2]S(=O)(=O)CC(=O)Cc1ccccc1 + [H] | 437.8 |
| C-H | CS(=O)(=O)[CH]C(=O)Cc1ccccc1 + [H] | 416.7 |
| C-C | [CH2]C(=O)CS(C)(=O)=O + [c]1ccccc1 | 408.1 |
| C-C | [CH2]S(C)(=O)=O + O=[C]Cc1ccccc1 | 364.7 |
| C-H | CS(=O)(=O)CC(=O)[CH]c1ccccc1 + [H] | 351.3 |
| C-C | CS(=O)(=O)C[C]=O + [CH2]c1ccccc1 | 317.4 |
| C-S | [CH3] + O=C(Cc1ccccc1)C[S](=O)=O | 309.5 |
| C-S | C[S](=O)=O + [CH2]C(=O)Cc1ccccc1 | 277.0 |

## CS(=O)(=O)OCC(=O)CCc1ccccc1

| bond | radicals formed | enthalpy of homolysis (kJ/mol) |
| --- | --- | --- |
| C-H | CS(=O)(=O)OCC(=O)CCc1c[c]ccc1 + [H] | 471.1 |
| C-H | CS(=O)(=O)OCC(=O)CCc1[c]cccc1 + [H] | 470.6 |
| C-H | CS(=O)(=O)OCC(=O)CCc1cc[c]cc1 + [H] | 470.2 |
| C-H | [CH2]S(=O)(=O)OCC(=O)CCc1ccccc1 + [H] | 434.7 |
| C-C | [CH2]CC(=O)COS(C)(=O)=O + [c]1ccccc1 | 430.5 |
| C-H | CS(=O)(=O)OCC(=O)[CH]Cc1ccccc1 + [H] | 387.1 |
| C-H | CS(=O)(=O)OCC(=O)C[CH]c1ccccc1 + [H] | 370.4 |
| C-H | CS(=O)(=O)O[CH]C(=O)CCc1ccccc1 + [H] | 370.2 |
| C-C | CS(=O)(=O)OC[C]=O + [CH2]Cc1ccccc1 | 361.5 |
| C-C | [CH2]OS(C)(=O)=O + O=[C]CCc1ccccc1 | 347.3 |
| O-S | C[S](=O)=O + [O]CC(=O)CCc1ccccc1 | 338.4 |
| C-O | CS([O])(=O)=O + [CH2]C(=O)CCc1ccccc1 | 337.6 |
| C-S | [CH3] + O=C(CCc1ccccc1)CO[S](=O)=O | 322.6 |
| C-C | [CH2]C(=O)COS(C)(=O)=O + [CH2]c1ccccc1 | 303.7 |

## CS(=O)CC(=O)CCC#N

| bond | radicals formed | enthalpy of homolysis (kJ/mol) |
| --- | --- | --- |
| C-C | [CH2]CC(=O)CS(C)=O + [C]#N | 505.3 |
| C-H | [CH2]S(=O)CC(=O)CCC#N + [H] | 426.0 |
| C-H | CS(=O)[CH]C(=O)CCC#N + [H] | 399.1 |
| C-H | CS(=O)CC(=O)[CH]CC#N + [H] | 392.5 |
| C-H | CS(=O)CC(=O)C[CH]C#N + [H] | 391.9 |
| C-C | CS(=O)C[C]=O + [CH2]CC#N | 366.0 |
| C-C | [CH2]S(C)=O + N#CCC[C]=O | 357.1 |
| C-C | [CH2]C(=O)CS(C)=O + [CH2]C#N | 324.8 |
| C-S | [CH3] + N#CCCC(=O)C[S]=O | 236.1 |
| C-S | C[S]=O + [CH2]C(=O)CCC#N | 202.9 |